A relaxed molecule: calculated positions (Å); atoms in the order of the SMILES, hydrogens last

**OCC[C@H]1CCC=C1[C@@H]1CO1**

Positions:
O1 2.579 -1.196 -0.772
C2 2.377 0.006 -0.052
C3 1.335 -0.141 1.042
C4 -0.076 -0.548 0.592
C5 -1.038 -0.466 1.793
C6 -1.554 0.984 1.779
C7 -1.469 1.331 0.317
C8 -0.708 0.457 -0.353
C9 -0.601 0.439 -1.824
C10 -0.779 -0.802 -2.586
O11 0.521 -0.225 -2.435
H12 1.946 -1.171 -1.496
H13 2.105 0.817 -0.732
H14 3.332 0.269 0.404
H15 1.687 -0.895 1.751
H16 1.267 0.808 1.582
H17 -0.037 -1.552 0.168
H18 -1.880 -1.141 1.634
H19 -0.552 -0.742 2.728
H20 -0.928 1.649 2.380
H21 -2.568 1.069 2.168
H22 -1.979 2.173 -0.132
H23 -0.870 1.362 -2.323
H24 -1.181 -0.758 -3.589
H25 -0.927 -1.730 -2.048